## Calculated effects of one substituent (gas phase, 298.15 K, machine-learned potential, ±0.5 kcal/mol)

### Bond dissociation enthalpy

substituent	molecule	product	bond dissociation enthalpy (kcal/mol)
methoxymethyl	COCC1CCN1	COCC1C[CH]N1 + [H]	93.9
methyl	CC1CCN1	CC1C[CH]N1 + [H]	94.0
benzyl	c1ccc(CC2CCN2)cc1	[CH]1CC(Cc2ccccc2)N1 + [H]	94.5
hydroxy	OC1CCN1	OC1C[CH]N1 + [H]	95.2
chloro	ClC1CCN1	ClC1C[CH]N1 + [H]	96.2

### Deprotonation enthalpy

substituent	molecule	product	deprotonation enthalpy (kcal/mol)
methylsulfonyl	CN(C)CC(N)CS(C)(=O)=O	CN(C)CC([NH-])CS(C)(=O)=O	374.7
trifluoromethyl	CN(C)CC(N)CC(F)(F)F	CN(C)CC([NH-])CC(F)(F)F	386.8
acetoxy	CC(=O)OCC(N)CN(C)C	CC(=O)OCC([NH-])CN(C)C	387.3
fluoro	CN(C)CC(N)CF	CN(C)CC([NH-])CF	388.6
vinyl	C=CCC(N)CN(C)C	C=CCC([NH-])CN(C)C	390.8

### Proton affinity

substituent	molecule	product	proton affinity (kcal/mol)
carbamoyl	CCc1cnc(C(N)=O)cn1	CCc1cnc(C(N)=O)c[nH+]1	214.3
ethynyl	C#Cc1cnc(CC)cn1	C#Cc1c[nH+]c(CC)cn1	214.5
methoxy	CCc1cnc(OC)cn1	CCc1cnc(OC)c[nH+]1	219.8
cyclopropyl	CCc1cnc(C2CC2)cn1	CCc1cnc(C2CC2)c[nH+]1	221.2
benzyl	CCc1cnc(Cc2ccccc2)cn1	CCc1cnc(Cc2ccccc2)c[nH+]1	222.2